# Conformers of CC(=O)OCO[SiH2]c1ccc(C)cc1, calculated (isolated molecules, atoms numbered as in the SMILES, hydrogens last, machine-learned potential, ±0.1 kcal/mol)

conformer: shape | energy above the lowest (kcal/mol)
- 1: C1-C2-O4-C5 -174°; C2-O4-C5-O6 89°; O4-C5-O6-Si7 -68°; C5-O6-Si7-C8 72°; O6-Si7-C8-C9 54° | 0.00
- 2: C1-C2-O4-C5 174°; C2-O4-C5-O6 -82°; O4-C5-O6-Si7 -42°; C5-O6-Si7-C8 76°; O6-Si7-C8-C9 47° | 0.26
- 3: C1-C2-O4-C5 -179°; C2-O4-C5-O6 78°; O4-C5-O6-Si7 -101°; C5-O6-Si7-C8 -37°; O6-Si7-C8-C9 101° | 0.45
- 4: C1-C2-O4-C5 175°; C2-O4-C5-O6 -82°; O4-C5-O6-Si7 -50°; C5-O6-Si7-C8 -46°; O6-Si7-C8-C9 -88° | 2.09
- 5: C1-C2-O4-C5 -175°; C2-O4-C5-O6 79°; O4-C5-O6-Si7 -168°; C5-O6-Si7-C8 48°; O6-Si7-C8-C9 40° | 2.36